Computed electron affinities of radicals (isolated molecules, 298.15 K, machine-learned potential, ±0.02 eV)

{"radical": "[CH2]C(=O)NCC(=N)N(C)C", "anion": "[CH2-]C(=O)NCC(=N)N(C)C", "electron_affinity_ev": 1.885}
{"radical": "CC(=O)[CH]CC=N", "anion": "CC(=O)[CH-]CC=N", "electron_affinity_ev": 2.021}
{"radical": "[CH2]C(=O)CCC=N", "anion": "[CH2-]C(=O)CCC=N", "electron_affinity_ev": 2.078}
{"radical": "[CH2]C(=O)CC(=N)C1CCC1", "anion": "[CH2-]C(=O)CC(=N)C1CCC1", "electron_affinity_ev": 2.168}
{"radical": "CC(=O)[CH]CC(=N)N", "anion": "CC(=O)[CH-]CC(=N)N", "electron_affinity_ev": 2.321}
{"radical": "CC(=O)CCC([NH])=N", "anion": "CC(=O)CCC(=N)[NH-]", "electron_affinity_ev": 2.426}
{"radical": "[CH2]C(=O)CCC(=N)N", "anion": "[CH2-]C(=O)CCC(=N)N", "electron_affinity_ev": 2.431}
{"radical": "CC(=O)[CH]C(=N)C1CCC1", "anion": "CC(=O)[CH-]C(=N)C1CCC1", "electron_affinity_ev": 2.482}
{"radical": "CC(=O)[N]CC(=N)N(C)C", "anion": "CC(=O)[N-]CC(=N)N(C)C", "electron_affinity_ev": 3.067}